# Computed bond lengths and angles (gas phase, atoms numbered as in the SMILES, hydrogens last)

## CC(C)[C@@]1(Cl)CSC[C@H]1Sc1nnno1

bond: length (Å)
C1-C2: 1.525
C2-C3: 1.524
C2-C4: 1.536
C4-Cl5: 1.810
C4-C6: 1.528
C6-S7: 1.818
S7-C8: 1.818
C8-C9: 1.522
C9-S10: 1.833
S10-C11: 1.722
C11:N12: 1.305
N12:N13: 1.377
N13:N14: 1.242
N14:O15: 1.444
C9-C4: 1.540
O15:C11: 1.323
C1-H16: 1.089
C1-H17: 1.089
C1-H18: 1.089
C2-H19: 1.095
C3-H20: 1.089
C3-H21: 1.089
C3-H22: 1.089
C6-H23: 1.086
C6-H24: 1.092
C8-H25: 1.088
C8-H26: 1.086
C9-H27: 1.087

angle: value (degrees)
C1-C2-C3: 110.7
C1-C2-C4: 112.2
C3-C2-C4: 112.8
C2-C4-Cl5: 109.3
C2-C4-C6: 112.8
C2-C4-C9: 115.5
Cl5-C4-C6: 107.9
Cl5-C4-C9: 104.8
C6-C4-C9: 106.1
C4-C6-S7: 108.0
C6-S7-C8: 94.2
S7-C8-C9: 106.4
C8-C9-S10: 111.0
C8-C9-C4: 107.2

## N#Cc1ccncc1C=O

bond: length (Å)
N1#C2: 1.158
C2-C3: 1.437
C3:C4: 1.392
C4:C5: 1.388
C5:N6: 1.337
N6:C7: 1.331
C7:C8: 1.396
C8-C9: 1.485
C9=O10: 1.208
C8:C3: 1.397
C4-H11: 1.079
C5-H12: 1.081
C7-H13: 1.082
C9-H14: 1.101

angle: value (degrees)
N1-C2-C3: 179.4
C2-C3-C4: 119.8
C2-C3-C8: 121.2
C4-C3-C8: 119.0
C3-C4-C5: 118.1
C4-C5-N6: 123.9
C5-N6-C7: 117.2
N6-C7-C8: 123.9
C7-C8-C9: 120.1
C7-C8-C3: 117.8
C9-C8-C3: 122.1
C8-C9-O10: 122.8

## O/C(=C/S)C[C@@H]1CO1

bond: length (Å)
O1-C2: 1.360
C2=C3: 1.341
C3-S4: 1.759
C2-C5: 1.498
C5-C6: 1.507
C6-C7: 1.459
C7-O8: 1.442
O8-C6: 1.441
O1-H9: 0.970
C3-H10: 1.081
S4-H11: 1.340
C5-H12: 1.088
C5-H13: 1.094
C6-H14: 1.084
C7-H15: 1.081
C7-H16: 1.083

angle: value (degrees)
O1-C2-C3: 118.2
O1-C2-C5: 115.9
C3-C2-C5: 126.0
C2-C3-S4: 123.5
C2-C5-C6: 114.1
C5-C6-C7: 122.9
C5-C6-O8: 116.0
C7-C6-O8: 59.6
C6-C7-O8: 59.5
C7-O8-C6: 60.8

## N#CC/C=C/Cl

bond: length (Å)
N1#C2: 1.156
C2-C3: 1.462
C3-C4: 1.504
C4=C5: 1.327
C5-Cl6: 1.721
C3-H7: 1.091
C3-H8: 1.091
C4-H9: 1.081
C5-H10: 1.080

angle: value (degrees)
N1-C2-C3: 178.8
C2-C3-C4: 113.2
C3-C4-C5: 123.8
C4-C5-Cl6: 122.0

## CS[C@@H]1C[C@@H](S)C(=O)O1

bond: length (Å)
C1-S2: 1.801
S2-C3: 1.800
C3-C4: 1.528
C4-C5: 1.523
C5-S6: 1.805
C5-C7: 1.520
C7=O8: 1.193
C7-O9: 1.358
O9-C3: 1.436
C1-H10: 1.087
C1-H11: 1.086
C1-H12: 1.088
C3-H13: 1.087
C4-H14: 1.090
C4-H15: 1.087
C5-H16: 1.090
S6-H17: 1.339

angle: value (degrees)
C1-S2-C3: 98.9
S2-C3-C4: 109.9
S2-C3-O9: 111.6
C4-C3-O9: 105.3
C3-C4-C5: 101.8
C4-C5-S6: 113.2
C4-C5-C7: 103.1
S6-C5-C7: 112.3
C5-C7-O8: 128.0
C5-C7-O9: 109.3
O8-C7-O9: 122.7
C7-O9-C3: 110.5

## C=C/C=C(/OC(F)(F)F)C(=O)CCO

bond: length (Å)
C1=C2: 1.341
C2-C3: 1.448
C3=C4: 1.345
C4-O5: 1.407
O5-C6: 1.348
C6-F7: 1.332
C6-F8: 1.318
C6-F9: 1.336
C4-C10: 1.487
C10=O11: 1.218
C10-C12: 1.509
C12-C13: 1.518
C13-O14: 1.414
C1-H15: 1.079
C1-H16: 1.082
C2-H17: 1.078
C3-H18: 1.084
C12-H19: 1.092
C12-H20: 1.092
C13-H21: 1.088
C13-H22: 1.093
O14-H23: 0.961

angle: value (degrees)
C1-C2-C3: 120.4
C2-C3-C4: 127.4
C3-C4-O5: 118.1
C3-C4-C10: 127.5
O5-C4-C10: 114.1
C4-O5-C6: 115.8
O5-C6-F7: 112.6
O5-C6-F8: 107.8
O5-C6-F9: 112.3
F7-C6-F8: 108.5
F7-C6-F9: 106.9
F8-C6-F9: 108.7
C4-C10-O11: 120.7
C4-C10-C12: 117.6